Enthalpies of isomers of C11H23N2PS (computed, gas phase, 298.15 K, ±0.011 eV):

| isomer | relative enthalpy (eV) |
| --- | --- |
| CSC[P@@](C)[C@@H]1CN(CN)CC[C@H]2C[C@H]21 | 0.000 |
| CSC[P@@](C)[C@@H]1CN(CN)CC[C@H]2C[C@@H]21 | 0.499 |
| CSC[P@@](C)[C@H]1CN(CN)CC[C@@H]2C[C@H]21 | 0.512 |
| CSC[P@@](C)[C@@H]1CN(CN)CC[C@@H]2C[C@H]21 | 0.532 |